Calculated electron affinities of radicals (isolated molecules, 298.15 K, ±3 kJ/mol)

radical	anion	electron affinity (kJ/mol)
[CH2]C(=O)Oc1cccc(C=CCOC)c1	[CH2-]C(=O)Oc1cccc(C=CCOC)c1	223